# Bond strengths, calculated (gas phase, 298.15 K, machine-learned potential, ±2 kJ/mol)

## C#CCCC(=N)OCN

| bond | radicals formed | bond dissociation enthalpy (kJ/mol) |
| --- | --- | --- |
| C-C | C#C[CH2] + [CH2]C(=N)OCN | 286.6 |
| C-O | C#CCCC(=N)[O] + [CH2]N | 317.2 |
| C-H | C#C[CH]CC(=N)OCN + hydrogen atom, [H] | 358.6 |
| C-N | C#CCCC(=N)O[CH2] + amino radical, [NH2] | 370.0 |
| C-C | C#CC[CH2] + N=[C]OCN | 376.0 |
| C-H | C#CC[CH]C(=N)OCN + hydrogen atom, [H] | 380.7 |
| N-H | C#CCCC(=[N])OCN + hydrogen atom, [H] | 394.6 |
| C-O | C#CCC[C]=N + NC[O] | 394.8 |
| C-H | C#CCCC(=N)O[CH]N + hydrogen atom, [H] | 397.9 |
| N-H | C#CCCC(=N)OC[NH] + hydrogen atom, [H] | 422.5 |
| C-C | [C]#C + [CH2]CC(=N)OCN | 511.8 |
| C-H | [C]#CCCC(=N)OCN + hydrogen atom, [H] | 541.0 |

## C#CCCOC(=N)CC#CC

| bond | radicals formed | bond dissociation enthalpy (kJ/mol) |
| --- | --- | --- |
| C-C | C#C[CH2] + [CH2]OC(=N)CC#CC | 327.6 |
| C-O | C#CC[CH2] + CC#CCC(=N)[O] | 348.5 |
| C-C | C#CCCO[C]=N + [CH2]C#CC | 349.7 |
| C-H | C#CCCOC(=N)[CH]C#CC + hydrogen atom, [H] | 353.9 |
| C-H | C#C[CH]COC(=N)CC#CC + hydrogen atom, [H] | 377.8 |
| C-H | C#CCCOC(=N)CC#C[CH2] + hydrogen atom, [H] | 382.5 |
| C-H | C#CC[CH]OC(=N)CC#CC + hydrogen atom, [H] | 414.5 |
| C-O | C#CCC[O] + CC#CC[C]=N | 421.3 |
| N-H | C#CCCOC(=[N])CC#CC + hydrogen atom, [H] | 422.6 |
| C-C | C#CCCOC([CH2])=N + [C]#CC | 498.5 |
| C-C | [C]#C + [CH2]COC(=N)CC#CC | 525.0 |
| C-C | [C]#CCC(=N)OCCC#C + methyl radical, [CH3] | 528.8 |
| C-H | [C]#CCCOC(=N)CC#CC + hydrogen atom, [H] | 557.4 |

## C#CCCOC(=N)CC(=C)C

| bond | radicals formed | bond dissociation enthalpy (kJ/mol) |
| --- | --- | --- |
| C-C | C#C[CH2] + [CH2]OC(=N)CC(=C)C | 327.1 |
| C-C | C#CCCO[C]=N + [CH2]C(=C)C | 342.9 |
| C-O | C#CC[CH2] + C=C(C)CC(=N)[O] | 345.8 |
| C-H | C#CCCOC(=N)[CH]C(=C)C + hydrogen atom, [H] | 358.8 |
| C-H | C#CCCOC(=N)CC([CH2])=C + hydrogen atom, [H] | 371.0 |
| C-H | C#C[CH]COC(=N)CC(=C)C + hydrogen atom, [H] | 377.5 |
| C-C | C#CCCOC([CH2])=N + C=[C]C | 391.1 |
| C-H | C#CC[CH]OC(=N)CC(=C)C + hydrogen atom, [H] | 413.9 |
| N-H | C#CCCOC(=[N])CC(=C)C + hydrogen atom, [H] | 414.3 |
| C-O | C#CCC[O] + C=C(C)C[C]=N | 414.4 |
| C-C | C#CCCOC(=N)C[C]=C + methyl radical, [CH3] | 419.5 |
| C-H | [CH]=C(C)CC(=N)OCCC#C + hydrogen atom, [H] | 470.0 |
| C-C | [C]#C + [CH2]COC(=N)CC(=C)C | 524.6 |
| C-H | [C]#CCCOC(=N)CC(=C)C + hydrogen atom, [H] | 557.3 |

## C#CCCOC(=N)CNC(C)=O

| bond | radicals formed | bond dissociation enthalpy (kJ/mol) |
| --- | --- | --- |
| C-C | C#C[CH2] + [CH2]OC(=N)CNC(C)=O | 328.1 |
| C-O | C#CC[CH2] + CC(=O)NCC(=N)[O] | 339.0 |
| C-H | C#CCCOC(=N)[CH]NC(C)=O + hydrogen atom, [H] | 353.7 |
| C-C | C#CCCO[C]=N + [CH2]NC(C)=O | 367.2 |
| C-C | C#CCCOC(=N)CN[C]=O + methyl radical, [CH3] | 372.5 |
| C-N | C#CCCOC([CH2])=N + CC([NH])=O | 374.8 |
| C-H | C#C[CH]COC(=N)CNC(C)=O + hydrogen atom, [H] | 378.9 |
| C-N | C#CCCOC(=N)C[NH] + acetyl radical, C[C]=O | 397.6 |
| C-O | C#CCC[O] + CC(=O)NC[C]=N | 409.2 |
| C-H | C#CCCOC(=N)CNC([CH2])=O + hydrogen atom, [H] | 412.1 |
| C-H | C#CC[CH]OC(=N)CNC(C)=O + hydrogen atom, [H] | 413.9 |
| N-H | C#CCCOC(=[N])CNC(C)=O + hydrogen atom, [H] | 416.2 |
| N-H | C#CCCOC(=N)C[N]C(C)=O + hydrogen atom, [H] | 455.8 |
| C-C | [C]#C + [CH2]COC(=N)CNC(C)=O | 524.6 |
| C-H | [C]#CCCOC(=N)CNC(C)=O + hydrogen atom, [H] | 554.1 |